Calculated bonds broken and formed (isolated molecules, 298.15 K, bond dissociation enthalpies in kJ/mol, ±2 kJ/mol)

C=CCC=COC + ClCl -> COC=CCl + C=CCCl; broken C-C in C=CCC=COC 363, Cl-Cl in ClCl 242; formed C-Cl in COC=CCl 391, C-Cl in C=CCCl 290; ΔH 605 - 681 = -76 kJ/mol

C=CCOC=CC + C -> C=CC(C)OC=CC + [H][H]; broken C-H in C=CCOC=CC 344, C-H in C 438; formed C-C in C=CC(C)OC=CC 309, H-H in [H][H] 435; ΔH 782 - 744 = 38 kJ/mol

C=CCOC=CCC + Br -> C=CCOC=CCCBr + [H][H]; broken C-H in C=CCOC=CCC 425, Br-H in Br 365; formed C-Br in C=CCOC=CCCBr 299, H-H in [H][H] 435; ΔH 790 - 734 = 56 kJ/mol

C=CCOC=CN + F -> NF + C=CCOC=C; broken N-C in C=CCOC=CN 423, F-H in F 570; formed N-F in NF 292, C-H in C=CCOC=C 472; ΔH 993 - 764 = 229 kJ/mol